# Computed heats of reaction (isolated molecules, 298.15 K, machine-learned potential, ±3 kJ/mol)

| reaction | reaction enthalpy (kJ/mol) |
| --- | --- |
| O=Cc1cc(F)oc1CO → O=Cc1cc(F)oc1C=O + [H][H] (hydrogen) | 75.5 |
| O=Cc1cc(F)oc1CO + [H][H] (hydrogen) → OCc1cc(F)oc1CO | -58.7 |
| O=Cc1cc(F)oc1CO + C#N (hydrogen cyanide) → N#CC(O)c1cc(F)oc1CO | -40.4 |
| O=Cc1cc(F)oc1CO + O[N+](=O)[O-] (nitric acid) → O=Cc1c(CO)oc(F)c1[N+](=O)[O-] + O (water) | -91.5 |
| O=Cc1cc(F)oc1CO + ClCl (chlorine) → O=Cc1cc(F)oc1C(O)Cl + Cl (hydrogen chloride) | -133.2 |
| O=Cc1cc(F)oc1CO + C (methane) → C=O (formaldehyde) + Cc1cc(F)oc1CO | 53.1 |
| O=Cc1cc(F)oc1CO + CN (methylamine) → CN=Cc1cc(F)oc1CO + O (water) | -29.0 |
| O=Cc1oc(Cc2ccccc2)cc1C(=O)O + C (methane) → Cc1cc(C(=O)O)c(C=O)o1 + Cc1ccccc1 (toluene) | 8.9 |
| O=Cc1oc(Cc2ccccc2)cc1C(=O)O + CO (methanol) → COC(O)c1oc(Cc2ccccc2)cc1C(=O)O | -43.6 |
| O=Cc1oc(Cc2ccccc2)cc1C(=O)O + CN (methylamine) → CNC(=O)c1cc(Cc2ccccc2)oc1C=O + O (water) | -40.7 |
| O=Cc1oc(Cc2ccccc2)cc1C(=O)O + O[N+](=O)[O-] (nitric acid) → O=Cc1oc(Cc2ccccc2[N+](=O)[O-])cc1C(=O)O + O (water) | -112.5 |
| O=Cc1oc(Cc2ccccc2)cc1C(=O)O + [H][H] (hydrogen) → O=C(O)c1cc(Cc2ccccc2)oc1CO | -74.8 |
| O=Cc1oc(Cc2ccccc2)cc1C(=O)O → O=Cc1ccc(Cc2ccccc2)o1 + O=C=O (carbon dioxide) | -18.0 |
| O=Cc1oc(Cc2ccccc2)cc1C(=O)O + O (water) → O=C(O)c1cc(Cc2ccccc2)oc1C(O)O | -20.5 |
| O=Cc1oc(Cc2ccccc2)cc1C(=O)O + O[N+](=O)[O-] (nitric acid) → O=Cc1oc(Cc2ccc([N+](=O)[O-])cc2)cc1C(=O)O + O (water) | -117.6 |
| O=[N+]([O-])c1cc([N+](=O)[O-])c(C(F)(F)F)o1 + ClCl (chlorine) → O=[N+]([O-])c1oc(C(F)(F)F)c([N+](=O)[O-])c1Cl + Cl (hydrogen chloride) | -78.1 |
| O=[N+]([O-])c1cc([N+](=O)[O-])c(C(F)(F)F)o1 + C (methane) → Cc1oc([N+](=O)[O-])cc1[N+](=O)[O-] + FC(F)F (fluoroform) | -42.7 |
| O=[N+]([O-])c1cc([N+](=O)[O-])c(C(F)(F)F)o1 + 3 [H][H] (hydrogen) → Nc1cc([N+](=O)[O-])oc1C(F)(F)F + 2 O (water) | -504.4 |
| O=[N+]([O-])c1cc([N+](=O)[O-])c(C(F)(F)F)o1 + O[N+](=O)[O-] (nitric acid) → O=[N+]([O-])c1oc(C(F)(F)F)c([N+](=O)[O-])c1[N+](=O)[O-] + O (water) | -43.1 |
| O=[N+]([O-])c1cc([N+](=O)[O-])c(C(F)(F)F)o1 + 3 [H][H] (hydrogen) → Nc1cc([N+](=O)[O-])c(C(F)(F)F)o1 + 2 O (water) | -510.9 |
| OCc1cc(O)c(CO)o1 + ClCl (chlorine) → OCc1oc(CO)c(Cl)c1O + Cl (hydrogen chloride) | -108.1 |
| OCc1cc(O)c(CO)o1 + O[N+](=O)[O-] (nitric acid) → O=[N+]([O-])c1c(CO)oc(CO)c1O + O (water) | -127.8 |
| OCc1cc(O)c(CO)o1 + C (methane) → CO (methanol) + Cc1cc(O)c(CO)o1 | 14.8 |
| OCc1cc(O)c(CO)o1 + ClCl (chlorine) → OCc1oc(C(O)Cl)cc1O + Cl (hydrogen chloride) | -132.9 |
| OCc1cc(O)c(CO)o1 → O=Cc1cc(O)c(CO)o1 + [H][H] (hydrogen) | 61.9 |
| OCc1cc(O)c(CO)o1 → O=Cc1oc(CO)cc1O + [H][H] (hydrogen) | 37.4 |
| OCc1cc(O)c(CO)o1 + ClCl (chlorine) → OCc1cc(O)c(C(O)Cl)o1 + Cl (hydrogen chloride) | -138.2 |
| OCc1cc(O)c(CO)o1 + C (methane) → CO (methanol) + Cc1oc(CO)cc1O | 22.6 |
| OCc1cc(S)oc1-c1ccccc1 + ClCl (chlorine) → OCc1c(-c2ccccc2)oc(S)c1Cl + Cl (hydrogen chloride) | -113.8 |
| OCc1cc(S)oc1-c1ccccc1 + O[N+](=O)[O-] (nitric acid) → O=[N+]([O-])c1cccc(-c2oc(S)cc2CO)c1 + O (water) | -126.2 |
| OCc1cc(S)oc1-c1ccccc1 + O[N+](=O)[O-] (nitric acid) → O=[N+]([O-])c1ccccc1-c1oc(S)cc1CO + O (water) | -107.7 |
| OCc1cc(S)oc1-c1ccccc1 → O=Cc1cc(S)oc1-c1ccccc1 + [H][H] (hydrogen) | 63.6 |
| OCc1cc(S)oc1-c1ccccc1 + ClCl (chlorine) → OCc1cc(S)oc1-c1ccccc1Cl + Cl (hydrogen chloride) | -114.0 |
| OCc1cc(S)oc1-c1ccccc1 + C (methane) → CO (methanol) + Cc1cc(S)oc1-c1ccccc1 | 21.8 |
| OCc1cc(S)oc1-c1ccccc1 + ClCl (chlorine) → OC(Cl)c1cc(S)oc1-c1ccccc1 + Cl (hydrogen chloride) | -131.5 |
| OCc1oc(Cl)cc1Br + Cl (hydrogen chloride) → OCc1oc(Cl)cc1Cl + Br (hydrogen bromide) | 6.4 |
| OCc1oc(Cl)cc1Br → O=Cc1oc(Cl)cc1Br + [H][H] (hydrogen) | 70.4 |
| OCc1oc(Cl)cc1Br + ClCl (chlorine) → OC(Cl)c1oc(Cl)cc1Br + Cl (hydrogen chloride) | -129.2 |
| OCc1oc(Cl)cc1Br + O[N+](=O)[O-] (nitric acid) → O=[N+]([O-])c1c(Cl)oc(CO)c1Br + O (water) | -85.0 |
| OCc1oc(Cl)cc1Br + ClCl (chlorine) → OCc1oc(Cl)c(Cl)c1Br + Cl (hydrogen chloride) | -104.0 |
| Oc1cc(Cc2ccccc2)oc1C(F)(F)F + O[N+](=O)[O-] (nitric acid) → O=[N+]([O-])c1cccc(Cc2cc(O)c(C(F)(F)F)o2)c1 + O (water) | -124.1 |
| Oc1cc(Cc2ccccc2)oc1C(F)(F)F + C (methane) → Cc1oc(Cc2ccccc2)cc1O + FC(F)F (fluoroform) | 14.8 |
| Oc1cc(Cc2ccccc2)oc1C(F)(F)F + ClCl (chlorine) → Oc1c(C(F)(F)F)oc(Cc2ccccc2)c1Cl + Cl (hydrogen chloride) | -104.1 |
| Oc1cc(Cc2ccccc2)oc1C(F)(F)F + C (methane) → Cc1cc(O)c(C(F)(F)F)o1 + Cc1ccccc1 (toluene) | 9.5 |
| Oc1cc(Cc2ccccc2)oc1C(F)(F)F + ClCl (chlorine) → Oc1cc(Cc2cccc(Cl)c2)oc1C(F)(F)F + Cl (hydrogen chloride) | -122.0 |
| Oc1cc(Cc2ccccc2)oc1C(F)(F)F + ClCl (chlorine) → Oc1cc(C(Cl)c2ccccc2)oc1C(F)(F)F + Cl (hydrogen chloride) | -106.6 |
| Oc1cc(Cc2ccccc2)oc1C(F)(F)F + O[N+](=O)[O-] (nitric acid) → O=[N+]([O-])c1ccccc1Cc1cc(O)c(C(F)(F)F)o1 + O (water) | -116.3 |
| Oc1oc(-c2ccccc2)cc1C(F)(F)F + ClCl (chlorine) → Oc1oc(-c2ccccc2)c(Cl)c1C(F)(F)F + Cl (hydrogen chloride) | -102.2 |
| Oc1oc(-c2ccccc2)cc1C(F)(F)F + O[N+](=O)[O-] (nitric acid) → O=[N+]([O-])c1c(-c2ccccc2)oc(O)c1C(F)(F)F + O (water) | -86.3 |
| Oc1oc(-c2ccccc2)cc1C(F)(F)F + O[N+](=O)[O-] (nitric acid) → O=[N+]([O-])c1cccc(-c2cc(C(F)(F)F)c(O)o2)c1 + O (water) | -125.3 |
| Oc1oc(-c2ccccc2)cc1C(F)(F)F + C (methane) → Cc1cc(-c2ccccc2)oc1O + FC(F)F (fluoroform) | 26.9 |
| Oc1oc(-c2ccccc2)cc1C(F)(F)F + ClCl (chlorine) → Oc1oc(-c2ccc(Cl)cc2)cc1C(F)(F)F + Cl (hydrogen chloride) | -122.0 |
| Oc1oc(C2CC2)cc1Br + [H][H] (hydrogen) → CCCc1cc(Br)c(O)o1 | -156.8 |
| Oc1oc(C2CC2)cc1Br + O[N+](=O)[O-] (nitric acid) → O=[N+]([O-])c1c(C2CC2)oc(O)c1Br + O (water) | -113.3 |
| Oc1oc(C2CC2)cc1Br + ClCl (chlorine) → Oc1oc(C2CC2)c(Cl)c1Br + Cl (hydrogen chloride) | -113.5 |
| Oc1oc(C2CC2)cc1Br + [H][H] (hydrogen) → CC(C)c1cc(Br)c(O)o1 | -161.8 |
| Oc1oc(C2CC2)cc1Br + ClCl (chlorine) → Oc1oc(C2(Cl)CC2)cc1Br + Cl (hydrogen chloride) | -120.5 |
| Oc1oc(C2CC2)cc1Br + ClCl (chlorine) → Oc1oc(C2CC2Cl)cc1Br + Cl (hydrogen chloride) | -120.6 |
| Oc1oc(C2CC2)cc1Br + Cl (hydrogen chloride) → Oc1oc(C2CC2)cc1Cl + Br (hydrogen bromide) | 3.0 |
| Oc1oc(S)cc1C1CC1 + O[N+](=O)[O-] (nitric acid) → O=[N+]([O-])c1c(S)oc(O)c1C1CC1 + O (water) | -116.3 |
| Oc1oc(S)cc1C1CC1 + ClCl (chlorine) → Oc1oc(S)cc1C1(Cl)CC1 + Cl (hydrogen chloride) | -122.0 |
| Oc1oc(S)cc1C1CC1 + [H][H] (hydrogen) → CCCc1cc(S)oc1O | -151.3 |
| Oc1oc(S)cc1C1CC1 + ClCl (chlorine) → Oc1oc(S)cc1C1CC1Cl + Cl (hydrogen chloride) | -118.8 |
| Oc1oc(S)cc1C1CC1 + [H][H] (hydrogen) → CC(C)c1cc(S)oc1O | -156.4 |
| Oc1oc(S)cc1C1CC1 + ClCl (chlorine) → Oc1oc(S)c(Cl)c1C1CC1 + Cl (hydrogen chloride) | -114.0 |
| C#CCc1cc(-c2ccccc2)no1 + O[N+](=O)[O-] (nitric acid) → C#CCc1cc(-c2ccc([N+](=O)[O-])cc2)no1 + O (water) | -126.0 |
| C#CCc1cc(-c2ccccc2)no1 + C (methane) → C#C (acetylene) + CCc1cc(-c2ccccc2)no1 | 21.3 |
| C#CCc1cc(-c2ccccc2)no1 + C (methane) → C#CC (propyne) + Cc1cc(-c2ccccc2)no1 | -1.3 |
| C#CCc1cc(-c2ccccc2)no1 + [H][H] (hydrogen) → C=CCc1cc(-c2ccccc2)no1 | -173.3 |
| C#CCc1cc(-c2ccccc2)no1 + ClCl (chlorine) → C#CCc1cc(-c2ccc(Cl)cc2)no1 + Cl (hydrogen chloride) | -122.7 |
| C#CCc1cc(-c2ccccc2)no1 + O[N+](=O)[O-] (nitric acid) → C#CCc1cc(-c2ccccc2[N+](=O)[O-])no1 + O (water) | -100.0 |
| C#CCc1cc(-c2ccccc2)no1 + ClCl (chlorine) → C#CCc1cc(-c2ccccc2Cl)no1 + Cl (hydrogen chloride) | -114.3 |
| C#CCc1cc(-c2ccccc2)no1 + ClCl (chlorine) → C#CC(Cl)c1cc(-c2ccccc2)no1 + Cl (hydrogen chloride) | -95.8 |
| C#CCc1cc(OC(F)(F)F)no1 + [H][H] (hydrogen) → C=CCc1cc(OC(F)(F)F)no1 | -172.4 |
| C#CCc1cc(OC(F)(F)F)no1 + ClCl (chlorine) → C#CC(Cl)c1cc(OC(F)(F)F)no1 + Cl (hydrogen chloride) | -93.3 |
| C#CCc1cc(OC(F)(F)F)no1 + O[N+](=O)[O-] (nitric acid) → C#CCc1onc(OC(F)(F)F)c1[N+](=O)[O-] + O (water) | -80.0 |
| C#CCc1cc(OC(F)(F)F)no1 + C (methane) → C#C (acetylene) + CCc1cc(OC(F)(F)F)no1 | 19.7 |
| C#CCc1cc(OC(F)(F)F)no1 + ClCl (chlorine) → C#CCc1onc(OC(F)(F)F)c1Cl + Cl (hydrogen chloride) | -92.2 |
| C#CCc1cc(OC(F)(F)F)no1 + C (methane) → C#CC (propyne) + Cc1cc(OC(F)(F)F)no1 | -2.9 |